**Calculated acidities of O=Cc1c[nH]c([N+](=O)[O-])n1 (gas phase, 298.15 K, ±2 kJ/mol)**

ion formed: atom | deprotonation enthalpy (kJ/mol)
- O=Cc1c[n-]c([N+](=O)[O-])n1: N | 1325